Conformers, calculated (gas phase, atoms numbered as in the SMILES, hydrogens last, from a machine-learned potential, ±0.4 kJ/mol)

C#C[C@@H]1CCC[C@@H](N(C)C)O1:

conformer,shape,relative energy (kJ/mol)
1,C6-C7-N8-C9 64°; C2 on C3 axial; N8 on C7 equatorial,0.0
2,C6-C7-N8-C9 -55°; C2 on C3 equatorial; N8 on C7 axial,6.9
3,C6-C7-N8-C9 -177°; C2 on C3 axial; N8 on C7 equatorial,11.1
4,C6-C7-N8-C9 -74°; C2 on C3 axial; N8 on C7 equatorial,13.9
5,C6-C7-N8-C9 -57°,21.2

CN(C(F)F)C1C[C@@H]2CCOCC[C@H]2C1:

conformer,shape,relative energy (kJ/mol)
1,C1-N2-C3-F4 -58°; C1-N2-C6-C7 64°,0.0
2,C1-N2-C3-F4 165°; C1-N2-C6-C7 -71°,2.8
3,C1-N2-C3-F4 58°; C1-N2-C6-C7 -73°,2.9
4,C1-N2-C3-F4 -66°; C1-N2-C6-C7 156°,6.4
5,C1-N2-C3-F4 -88°; C1-N2-C6-C7 57°,11.3

CN(C(F)F)[C@@H]1C[C@H]2CCOCC[C@H]2C1:

conformer,shape,relative energy (kJ/mol)
1,C1-N2-C3-F4 59°; C1-N2-C6-C7 -63°,0.0
2,C1-N2-C3-F4 -80°; C1-N2-C6-C7 -60°,4.3
3,C1-N2-C3-F4 59°; C1-N2-C6-C7 -180°,6.0
4,C1-N2-C3-F4 60°; C1-N2-C6-C7 66°,7.5
5,C1-N2-C3-F4 60°; C1-N2-C6-C7 -178°,8.1

COC(=O)n1ccc(Cl)c1F:

conformer,shape,relative energy (kJ/mol)
1,C1-O2-C3-O4 0°; O2-C3-N5-C6 180°,0.0
2,C1-O2-C3-O4 0°; O2-C3-N5-C6 0°,3.1

O=C(O[C@@]1(O)Cc2oncc2S1)c1ccccc1:

conformer,shape,relative energy (kJ/mol)
1,O1-C2-O3-C4 -8°; C2-O3-C4-O5 57°; O3-C4-O5-H19 -57°; O1-C2-C13-C14 174°; hydrogen bond O5-H···O1 1.93 Å,0.0
2,O1-C2-O3-C4 0°; C2-O3-C4-O5 62°; O3-C4-O5-H19 -70°; O1-C2-C13-C14 -178°; hydrogen bond O5-H···O1 2.11 Å,0.1
3,O1-C2-O3-C4 -6°; C2-O3-C4-O5 57°; O3-C4-O5-H19 -58°; O1-C2-C13-C14 -180°; hydrogen bond O5-H···O1 1.94 Å,0.1
4,O1-C2-O3-C4 0°; C2-O3-C4-O5 -59°; O3-C4-O5-H19 65°; O1-C2-C13-C14 2°; hydrogen bond O5-H···O1 2.03 Å,14.2
5,O1-C2-O3-C4 -7°; C2-O3-C4-O5 -68°; O3-C4-O5-H19 -72°; O1-C2-C13-C14 1°,18.2

CC(C)[C@@H](O)/C=C\C(=O)CN:

conformer,shape,relative energy (kJ/mol)
1,C1-C2-C4-O5 55°; C2-C4-O5-H20 -167°; C2-C4-C6-C7 166°; C6-C7-C8-O9 20°; C7-C8-C10-N11 179°; hydrogen bond O5-H···O9 2.01 Å,0.0
2,C1-C2-C4-O5 68°; C2-C4-O5-H20 -167°; C2-C4-C6-C7 173°; C6-C7-C8-O9 15°; C7-C8-C10-N11 179°; hydrogen bond O5-H···O9 1.92 Å,1.4
3,C1-C2-C4-O5 55°; C2-C4-O5-H20 -167°; C2-C4-C6-C7 165°; C6-C7-C8-O9 21°; C7-C8-C10-N11 169°; hydrogen bond O5-H···O9 2.02 Å,2.9
4,C1-C2-C4-O5 65°; C2-C4-O5-H20 -66°; C2-C4-C6-C7 83°; C6-C7-C8-O9 -11°; C7-C8-C10-N11 -178°,6.3